## Reaction energies, computed (isolated molecules, 298.15 K, ±0.7 kcal/mol)

{"reaction": "O=C(COC(F)(F)F)c1ccco1 + hydrogen ([H][H]) = OC(COC(F)(F)F)c1ccco1", "type": "hydrogenation of the C=O bond", "reaction_enthalpy_kcal_per_mol": -16.4}